Tautomeric equilibria (calculated, gas phase, 298.15 K, machine-learned potential, ±0.6 kcal/mol):

tautomer A	tautomer B	ΔH (A to B) (kcal/mol)	ΔG (A to B) (kcal/mol)
O=CCC(=O)c1cccc(C(=O)O)c1	O=CC=C(O)c1cccc(C(=O)O)c1	-4.6	-3.3
O=CCC(=O)c1cccc(C(=O)O)c1	O=C(O)c1cccc(C(=O)C=CO)c1	-5.1	-4.0
O=CCC(=O)c1cccc(C(F)(F)F)c1	O=CC=C(O)c1cccc(C(F)(F)F)c1	-4.5	-3.4
O=CCC(=O)c1cccc(C(F)(F)F)c1	O=C(C=CO)c1cccc(C(F)(F)F)c1	-4.9	-3.9
O=CCC(=O)c1cccc(C2CC2)c1	O=C(C=CO)c1cccc(C2CC2)c1	-4.4	-3.3
O=CCC(=O)c1cccc(C2CC2)c1	O=CC=C(O)c1cccc(C2CC2)c1	-3.9	-2.7
O=CCC(=O)c1cccc(C=O)c1	O=CC=C(O)c1cccc(C=O)c1	-4.3	-3.1
O=CCC(=O)c1cccc(C=O)c1	O=Cc1cccc(C(=O)C=CO)c1	-4.9	-3.8
O=CCC(=O)c1cccc(CO)c1	O=CC=C(O)c1cccc(CO)c1	-3.6	-2.6
O=CCC(=O)c1cccc(CO)c1	O=C(C=CO)c1cccc(CO)c1	-4.5	-3.4
O=CCC(=O)c1cccc(Cc2ccccc2)c1	O=C(C=CO)c1cccc(Cc2ccccc2)c1	-4.1	-3.2
O=CCC(=O)c1cccc(Cc2ccccc2)c1	O=CC=C(O)c1cccc(Cc2ccccc2)c1	-3.4	-2.3
O=CCC(=O)c1cccc(Cl)c1	O=C(C=CO)c1cccc(Cl)c1	-4.6	-3.6
O=CCC(=O)c1cccc(Cl)c1	O=CC=C(O)c1cccc(Cl)c1	-4.2	-3.0
O=CCC(=O)c1cccc(O)c1	O=C1C=CC=C(C(=O)C=CO)C1	13.5	13.8
O=CCC(=O)c1cccc(O)c1	O=CCC(=O)C1=CC=CC(=O)C1	17.6	16.9
O=CCC(=O)c1cccc(O)c1	O=CC=C(O)c1cccc(O)c1	-3.5	-2.3
O=CCC(=O)c1cccc(O)c1	O=C(C=CO)c1cccc(O)c1	-4.5	-3.4
O=CCC(=O)c1cccc([N+](=O)[O-])c1	O=C(C=CO)c1cccc([N+](=O)[O-])c1	2.8	3.0
O=CCC(=O)c1cccc([N+](=O)[O-])c1	O=CC=C(O)c1cccc([N+](=O)[O-])c1	-4.8	-3.7
O=Cc1cccc(C(=O)CC2CC2)c1	O=Cc1cccc(C(O)=CC2CC2)c1	8.3	8.4
O=Cc1cccc(C(=O)CF)c1	O=Cc1cccc(C(O)=CF)c1	7.6	8.0
O=Cc1cccc(C(=O)CS)c1	O=Cc1cccc(C(O)C=S)c1	13.9	14.3
O=Cc1cccc(C(=O)CS)c1	O=Cc1cccc(C(O)=CS)c1	5.4	5.6